Calculated geometry (gas phase, Å, at the energy minimum)

O=C(c1cc2cnccc2nn1)[C@H]1CS[C@H]2NCS[C@H]2C1, C14H14N4OS2

35
O=C(c1cc2cnccc2nn1)[C@H]1CS[C@H]2NCS[C@H]2C1 C14H14N4OS2
O -0.4137 -2.5062 0.4220
C -0.3583 -1.3000 0.5495
C -1.5517 -0.4675 0.1770
C -2.6683 -1.0641 -0.3596
C -3.7459 -0.2290 -0.6695
C -4.9816 -0.6625 -1.2257
N -5.9723 0.1466 -1.4966
C -5.8008 1.4761 -1.2293
C -4.6597 2.0126 -0.6995
C -3.5867 1.1437 -0.4031
N -2.4436 1.6669 0.1297
N -1.4565 0.8708 0.4092
C 0.8767 -0.5866 1.0438
C 1.8029 -1.5496 1.7654
S 3.2068 -0.6905 2.5085
C 3.8398 0.2304 1.0966
N 4.6899 -0.5468 0.2032
C 5.0778 0.3384 -0.8674
S 3.6703 1.5111 -1.2092
C 2.7589 0.9348 0.2552
C 1.5971 0.0374 -0.1603
H -2.6883 -2.1332 -0.5219
H -5.1246 -1.7157 -1.4409
H -6.6471 2.1042 -1.4681
H -4.5591 3.0694 -0.5022
H 0.5671 0.2172 1.7144
H 1.2978 -2.0329 2.6009
H 2.1364 -2.3383 1.0920
H 4.4686 1.0016 1.5463
H 4.1649 -1.3315 -0.1646
H 5.3222 -0.2153 -1.7685
H 5.9312 0.9383 -0.5616
H 2.3812 1.8020 0.7964
H 0.9050 0.6332 -0.7545
H 1.9635 -0.7649 -0.8075

Rotational constants (GHz): 0.633, 0.119, 0.109

Cc1cn[nH]c1, C4H6N2

12
Cc1cn[nH]c1 C4H6N2
C 1.5514 -0.7083 -0.3981
C 0.2308 -0.0708 -0.1144
C -0.4627 0.8841 -0.8903
N -1.6172 1.2420 -0.3380
N -1.6745 0.5229 0.7928
C -0.5947 -0.2748 0.9684
H 1.5326 -1.2576 -1.3385
H 2.3432 0.0367 -0.4668
H 1.8212 -1.4081 0.3904
H -0.1661 1.3233 -1.8281
H -2.4709 0.6215 1.3923
H -0.4933 -0.9107 1.8302

Rotational constants (GHz): 9.144, 3.404, 2.519

CSc1cc(S)c(CNO)c(/C(C#N)=C/N)c1/C=N/O, C12H14N4O2S2

34
CSc1cc(S)c(CNO)c(/C(C#N)=C/N)c1/C=N/O C12H14N4O2S2
C -3.3787 2.7336 -0.3566
S -3.2545 1.7714 1.1691
C -2.0950 0.5337 0.6538
C -2.5389 -0.7652 0.4605
C -1.6459 -1.7640 0.0785
S -2.3135 -3.3766 -0.1820
C -0.2941 -1.4612 -0.1344
C 0.6285 -2.5245 -0.6697
N 0.9197 -3.5198 0.3645
O 1.8624 -4.4348 -0.2200
C 0.1664 -0.1512 0.1103
C 1.6236 0.1233 0.0267
C 2.4845 -0.6234 0.8806
N 3.2033 -1.2293 1.5637
C 2.1911 1.0158 -0.8209
N 3.5226 1.2339 -0.9441
C -0.7357 0.8499 0.5056
C -0.3145 2.2150 0.8881
N 0.1385 3.0286 0.0174
O 0.4521 4.2580 0.6210
H -3.7690 2.1143 -1.1596
H -4.0760 3.5424 -0.1507
H -2.4122 3.1482 -0.6323
H -3.5832 -0.9998 0.6144
H -1.2086 -4.0274 0.2192
H 1.5449 -2.0871 -1.0681
H 0.1220 -3.0497 -1.4808
H 1.4605 -3.0608 1.0929
H 1.4654 -5.2915 -0.0505
H 1.5577 1.5922 -1.4780
H 4.1548 0.8306 -0.2741
H 3.8402 2.0438 -1.4383
H -0.4426 2.5349 1.9191
H 0.7237 4.7965 -0.1254

Rotational constants (GHz): 0.335, 0.243, 0.152

CSc1cc(S)c(CNO)c(/C(C#N)=C\N)c1/C=N/O, C12H14N4O2S2

34
CSc1cc(S)c(CNO)c(/C(C#N)=C\N)c1/C=N/O C12H14N4O2S2
C -1.0328 -4.1608 -0.2796
S 0.6620 -3.6667 0.1057
C 0.5965 -1.9532 -0.3462
C 1.1081 -1.5708 -1.5806
C 1.1590 -0.2285 -1.9514
S 1.7968 0.1410 -3.5541
C 0.6839 0.7644 -1.0828
C 0.6515 2.2023 -1.5247
N 2.0084 2.7520 -1.5529
O 1.8664 4.1372 -1.9111
C 0.2133 0.3812 0.1841
C -0.1885 1.4208 1.1722
C 0.8347 2.3177 1.5971
N 1.7163 3.0178 1.8819
C -1.4508 1.6213 1.6245
N -2.5534 0.9340 1.2341
C 0.1569 -0.9703 0.5511
C -0.2930 -1.3238 1.9174
N -1.4567 -1.8174 2.0768
O -1.7062 -2.0641 3.4343
H -1.2423 -4.0064 -1.3350
H -1.7345 -3.6058 0.3370
H -1.0995 -5.2223 -0.0505
H 1.4939 -2.3289 -2.2481
H 2.3457 1.3130 -3.1931
H 0.2658 2.2495 -2.5438
H -0.0041 2.7944 -0.8841
H 2.3457 2.7902 -0.5943
H 2.4923 4.2391 -2.6309
H -1.6299 2.4303 2.3196
H -3.3679 1.0147 1.8136
H -2.4223 0.0246 0.8218
H 0.3532 -1.1408 2.7729
H -2.5684 -2.4856 3.4191

Rotational constants (GHz): 0.367, 0.232, 0.160

CSc1cc(S)c(CNO)c(/C(C#N)=C\N)c1/C=N\O, C12H14N4O2S2

34
CSc1cc(S)c(CNO)c(/C(C#N)=C\N)c1/C=N\O C12H14N4O2S2
C 3.6288 -0.7521 -2.0914
S 2.2450 -1.9076 -2.1997
C 0.9497 -0.8772 -1.5697
C 0.5713 0.2572 -2.2775
C -0.4760 1.0613 -1.8398
S -0.8761 2.4574 -2.8490
C -1.2018 0.7176 -0.6886
C -2.3644 1.5622 -0.2461
N -1.9113 2.8754 0.2203
O -1.2797 2.6762 1.4948
C -0.8182 -0.4253 0.0291
C -1.5445 -0.8234 1.2682
C -2.8772 -1.3107 1.1458
N -3.9635 -1.6970 1.0076
C -1.0105 -0.7198 2.5091
N 0.2201 -0.2324 2.8047
C 0.2631 -1.2130 -0.3976
C 0.6269 -2.4143 0.3936
N 1.6780 -2.5749 1.0993
O 2.5067 -1.4328 1.0542
H 4.5063 -1.2919 -2.4405
H 3.4683 0.1145 -2.7275
H 3.7719 -0.4462 -1.0589
H 1.0977 0.5188 -3.1858
H -1.2189 3.2582 -1.8285
H -2.9449 1.0556 0.5228
H -3.0156 1.7536 -1.1024
H -2.7369 3.4163 0.4559
H -0.3888 3.0009 1.3476
H -1.6130 -1.0064 3.3601
H 0.5844 -0.4364 3.7160
H 0.9125 -0.1849 2.0738
H -0.0532 -3.2567 0.4307
H 3.2639 -1.7224 1.5692

Rotational constants (GHz): 0.338, 0.268, 0.190

CSC[C@](O)(C#N)c1ccc(C#N)cc1, C11H10N2OS

25
CSC[C@](O)(C#N)c1ccc(C#N)cc1 C11H10N2OS
C -2.3108 -2.0443 -2.8000
S -1.8395 -2.6753 -1.1751
C -0.5247 -1.5404 -0.6912
C -1.0254 -0.2580 0.0107
O -1.9307 -0.5808 1.0314
C -1.6831 0.6254 -0.9862
N -2.1844 1.2922 -1.7870
C 0.1646 0.4623 0.6181
C 0.4670 0.2765 1.9644
C 1.5959 0.8702 2.5108
C 2.4284 1.6502 1.7080
C 3.5977 2.2613 2.2716
N 4.5439 2.7503 2.7262
C 2.1257 1.8410 0.3590
C 0.9944 1.2478 -0.1798
H -1.4361 -1.9930 -3.4442
H -2.7933 -1.0753 -2.7412
H -3.0066 -2.7735 -3.2078
H 0.1005 -1.2938 -1.5490
H 0.0814 -2.0792 0.0367
H -2.5297 -1.2477 0.6641
H -0.1893 -0.3192 2.5796
H 1.8334 0.7362 3.5558
H 2.7697 2.4537 -0.2541
H 0.7508 1.4132 -1.2209

Rotational constants (GHz): 1.393, 0.252, 0.241